## Vibrations, computed (isolated molecules, harmonic)

### CC(C)(C)n1cc2cccc(/C=C(\F)c3ncn[nH]3)c2n1, C15H16FN5

Vibrational wavenumbers, cm⁻¹: 21, 26, 49, 54, 77, 87, 128, 171, 207, 209, 222, 236, 260, 270, 289, 307, 319, 323, 339, 354, 431, 452, 490, 519, 536, 555, 565, 583, 608, 625, 628, 678, 691, 747, 749, 758, 765, 815, 833, 841, 894, 908, 912, 926, 946, 953, 972, 977, 979, 997, 1008, 1056, 1058, 1060, 1087, 1102, 1138, 1146, 1188, 1223, 1250, 1259, 1274, 1276, 1306, 1312, 1323, 1334, 1366, 1383, 1403, 1406, 1418, 1429, 1434, 1440, 1479, 1488, 1496, 1498, 1498, 1504, 1511, 1532, 1561, 1586, 1605, 1662, 1725, 3041, 3042, 3046, 3119, 3122, 3123, 3131, 3144, 3148, 3185, 3195, 3202, 3230, 3274, 3289, 3675
Zero-point energy: 8.064 eV
Entropy at 298.15 K (vibrations below 60 cm^-1 counted as 60): 578.4 J/(mol K)
Rotational constants (GHz): 0.505, 0.163, 0.127

### CO[C@H]1C[C@](F)([C@H](NC(C)=O)C(N)=O)CC[C@@H](O)[C@@H](S)S1, C12H21FN2O4S2

Vibrational wavenumbers, cm⁻¹: 28, 43, 45, 51, 57, 78, 83, 97, 103, 132, 150, 163, 165, 200, 205, 216, 221, 233, 243, 251, 278, 295, 304, 319, 334, 345, 381, 406, 426, 440, 442, 468, 474, 482, 516, 567, 584, 607, 608, 634, 656, 677, 708, 735, 784, 794, 807, 830, 882, 913, 945, 951, 986, 994, 1016, 1023, 1034, 1059, 1064, 1088, 1099, 1123, 1131, 1143, 1149, 1173, 1187, 1187, 1213, 1228, 1237, 1247, 1265, 1275, 1290, 1304, 1316, 1330, 1345, 1362, 1375, 1381, 1404, 1411, 1416, 1425, 1436, 1475, 1479, 1480, 1495, 1497, 1502, 1507, 1521, 1548, 1633, 1724, 1754, 2693, 2980, 3017, 3053, 3057, 3059, 3061, 3067, 3077, 3086, 3092, 3111, 3114, 3124, 3146, 3151, 3152, 3484, 3647, 3689, 3791
Zero-point energy: 9.258 eV
Entropy at 298.15 K (vibrations below 60 cm^-1 counted as 60): 674.4 J/(mol K)
Rotational constants (GHz): 0.467, 0.149, 0.137